# Deprotonation enthalpies (calculated, isolated molecules, 298.15 K, machine-learned potential, ±0.03 eV)

## NS(=O)(=O)C=Cc1ccnc(C(F)(F)F)n1

| ion formed | atom | deprotonation enthalpy (eV) |
| --- | --- | --- |
| [NH-]S(=O)(=O)C=Cc1ccnc(C(F)(F)F)n1 | N | 14.468 |

## NS(=O)(=O)C=Cc1csnc1F

| ion formed | atom | deprotonation enthalpy (eV) |
| --- | --- | --- |
| [NH-]S(=O)(=O)C=Cc1csnc1F | N | 14.521 |

## NS(=O)(=O)CC(=O)Nc1ccn(C(F)F)c1

| ion formed | atom | deprotonation enthalpy (eV) |
| --- | --- | --- |
| NS(=O)(=O)CC(=O)[N-]c1ccn(C(F)F)c1 | N | 14.328 |
| [NH-]S(=O)(=O)CC(=O)Nc1ccn(C(F)F)c1 | N | 14.343 |
| NS(=O)(=O)[CH-]C(=O)Nc1ccn(C(F)F)c1 | C | 14.681 |

## NS(=O)(=O)CCC(=NO)c1onnc1F

| ion formed | atom | deprotonation enthalpy (eV) |
| --- | --- | --- |
| NS(=O)(=O)CCC(=N[O-])c1onnc1F | O | 14.145 |
| [NH-]S(=O)(=O)CCC(=NO)c1onnc1F | N | 14.663 |
| NS(=O)(=O)[CH-]CC(=NO)c1onnc1F | C | 15.551 |

## NS(=O)(=O)CCn1ccnc1Cl

| ion formed | atom | deprotonation enthalpy (eV) |
| --- | --- | --- |
| [NH-]S(=O)(=O)CCn1ccnc1Cl | N | 14.581 |
| NS(=O)(=O)[CH-]Cn1ccnc1Cl | C | 15.319 |

## NS(=O)(=O)COC1(S(=O)(=O)CC=Nc2nnno2)CC1

| ion formed | atom | deprotonation enthalpy (eV) |
| --- | --- | --- |
| NS(=O)(=O)COC1(S(=O)(=O)[CH-]C=Nc2nnno2)CC1 | C | 13.215 |
| [NH-]S(=O)(=O)COC1(S(=O)(=O)CC=Nc2nnno2)CC1 | N | 14.328 |
| NS(=O)(=O)[CH-]OC1(S(=O)(=O)CC=Nc2nnno2)CC1 | C | 15.459 |